Enthalpies of homolysis, computed (gas phase, 298.15 K, ±2 kJ/mol)

COC(=O)CS(=O)(=O)NCBr

| bond | radicals formed | enthalpy of homolysis (kJ/mol) |
| --- | --- | --- |
| N-H | COC(=O)CS(=O)(=O)[N]CBr + [H] | 457.4 |
| C-H | [CH2]OC(=O)CS(=O)(=O)NCBr + [H] | 428.0 |
| C-O | C[O] + O=[C]CS(=O)(=O)NCBr | 427.3 |
| C-H | COC(=O)CS(=O)(=O)N[CH]Br + [H] | 414.5 |
| C-H | COC(=O)[CH]S(=O)(=O)NCBr + [H] | 412.9 |
| C-C | CO[C]=O + [CH2]S(=O)(=O)NCBr | 395.6 |
| C-N | COC(=O)CS([NH])(=O)=O + [CH2]Br | 388.3 |
| C-O | [CH3] + [O]C(=O)CS(=O)(=O)NCBr | 383.0 |
| N-S | COC(=O)C[S](=O)=O + [NH]CBr | 328.1 |
| C-S | [CH2]C(=O)OC + O=[S](=O)NCBr | 295.3 |
| C-Br | [CH2]NS(=O)(=O)CC(=O)OC + [Br] | 282.0 |

CC(=O)Oc1c[nH]c(=O)nc1N

| bond | radicals formed | enthalpy of homolysis (kJ/mol) |
| --- | --- | --- |
| C-H | CC(=O)Oc1[c][nH]c(=O)nc1N + [H] | 472.0 |
| C-N | CC(=O)Oc1[c]nc(=O)[nH]c1 + [NH2] | 450.6 |
| N-H | CC(=O)Oc1c[nH]c(=O)nc1[NH] + [H] | 444.7 |
| C-O | CC([O])=O + Nc1[c]c[nH]c(=O)n1 | 418.5 |
| N-H | CC(=O)OC1=C[N]C(=O)N=C1N + [H] | 412.4 |
| C-H | [CH2]C(=O)Oc1c[nH]c(=O)nc1N + [H] | 411.0 |
| C-C | [CH3] + Nc1nc(=O)[nH]cc1O[C]=O | 396.7 |
| C-O | C[C]=O + Nc1nc(=O)[nH]cc1[O] | 267.5 |

NCCC(=O)Cl

| bond | radicals formed | enthalpy of homolysis (kJ/mol) |
| --- | --- | --- |
| N-H | [NH]CCC(=O)Cl + [H] | 423.4 |
| C-H | NC[CH]C(=O)Cl + [H] | 395.0 |
| C-H | N[CH]CC(=O)Cl + [H] | 385.5 |
| C-C | [CH2]CN + O=[C]Cl | 370.7 |
| C-N | [NH2] + [CH2]CC(=O)Cl | 363.7 |
| C-Cl | NCC[C]=O + [Cl] | 354.9 |
| C-C | [CH2]N + [CH2]C(=O)Cl | 333.0 |

COCCC(=O)OC(C)Cc1ccccc1

| bond | radicals formed | enthalpy of homolysis (kJ/mol) |
| --- | --- | --- |
| C-H | COCCC(=O)OC(C)Cc1cc[c]cc1 + [H] | 472.4 |
| C-H | COCCC(=O)OC(C)Cc1c[c]ccc1 + [H] | 471.1 |
| C-H | COCCC(=O)OC(C)Cc1[c]cccc1 + [H] | 470.6 |
| C-C | [CH2]C(C)OC(=O)CCOC + [c]1ccccc1 | 438.6 |
| C-H | [CH2]C(Cc1ccccc1)OC(=O)CCOC + [H] | 430.1 |
| C-O | COCC[C]=O + CC([O])Cc1ccccc1 | 427.6 |
| C-H | COCCC(=O)O[C](C)Cc1ccccc1 + [H] | 414.5 |
| C-H | [CH2]OCCC(=O)OC(C)Cc1ccccc1 + [H] | 405.6 |
| C-H | COC[CH]C(=O)OC(C)Cc1ccccc1 + [H] | 403.9 |
| C-H | CO[CH]CC(=O)OC(C)Cc1ccccc1 + [H] | 398.3 |
| C-C | [CH2]COC + CC(Cc1ccccc1)O[C]=O | 393.6 |
| C-O | COCCC([O])=O + C[CH]Cc1ccccc1 | 385.4 |
| C-H | COCCC(=O)OC(C)[CH]c1ccccc1 + [H] | 378.5 |
| C-C | COCCC(=O)O[CH]Cc1ccccc1 + [CH3] | 377.9 |
| C-O | C[O] + [CH2]CC(=O)OC(C)Cc1ccccc1 | 360.8 |
| C-O | [CH3] + CC(Cc1ccccc1)OC(=O)CC[O] | 353.3 |
| C-C | [CH2]OC + [CH2]C(=O)OC(C)Cc1ccccc1 | 348.8 |
| C-C | C[CH]OC(=O)CCOC + [CH2]c1ccccc1 | 327.1 |